Relaxed molecules, calculated positions (Å). Atoms in the order of the SMILES, hydrogens last

21
C6H12N2O
C -0.799 1.481 -2.037
C -1.478 1.567 -0.894
C -2.029 0.393 -0.150
C -1.314 0.171 1.185
N 0.088 -0.133 1.014
C 0.503 -1.379 0.708
O -0.233 -2.352 0.660
C 1.997 -1.512 0.458
N 2.640 -0.230 0.177
H -0.634 0.524 -2.514
H -0.404 2.360 -2.527
H -1.627 2.542 -0.441
H -1.933 -0.514 -0.747
H -3.092 0.545 0.055
H -1.772 -0.665 1.708
H -1.395 1.058 1.813
H 0.778 0.597 0.922
H 2.426 -1.927 1.370
H 2.114 -2.263 -0.324
H 3.631 -0.280 0.363
H 2.534 0.015 -0.798

Bonds of each atom but hydrogen, with their lengths:
C1: C2 1.332, H10 1.082, H11 1.081
C2: C1 1.332, C3 1.495, H12 1.085
C3: C2 1.495, C4 1.531, H13 1.090, H14 1.093
C4: C3 1.531, N5 1.445, H15 1.087, H16 1.090
N5: C4 1.445, C6 1.348, H17 1.009
C6: N5 1.348, O7 1.221, C8 1.521
O7: C6 1.221
C8: C6 1.521, N9 1.461, H18 1.090, H19 1.091
N9: C8 1.461, H20 1.010, H21 1.011

Double bonds: C1=C2, C6=O7

SMILES: C=CCCNC(=O)CN


24
C7H14O2S
C -2.094 0.256 -2.272
S -0.438 0.623 -1.686
O 0.380 -0.572 -2.064
C -0.837 0.490 0.064
C -1.471 -0.802 0.607
C -0.739 -0.512 1.934
C 0.265 0.389 1.166
C 1.552 -0.366 0.851
C 2.679 0.478 0.276
O 2.382 1.057 -0.977
H -2.053 0.287 -3.358
H -2.789 1.008 -1.902
H -2.372 -0.741 -1.936
H -1.471 1.357 0.267
H -1.055 -1.672 0.100
H -2.555 -0.865 0.619
H -1.364 0.067 2.612
H -0.312 -1.360 2.466
H 0.506 1.342 1.637
H 1.348 -1.210 0.188
H 1.916 -0.783 1.795
H 3.584 -0.136 0.214
H 2.894 1.309 0.950
H 2.049 0.355 -1.552

Bonds of each atom but hydrogen, with their lengths:
C1: S2 1.795, H11 1.087, H12 1.089, H13 1.088
S2: C1 1.795, O3 1.497, C4 1.800
O3: S2 1.497
C4: S2 1.800, C5 1.538, C7 1.562, H14 1.093
C5: C4 1.538, C6 1.543, H15 1.089, H16 1.086
C6: C5 1.543, C7 1.552, H17 1.089, H18 1.088
C7: C4 1.562, C6 1.552, C8 1.525, H19 1.090
C8: C7 1.525, C9 1.521, H20 1.092, H21 1.094
C9: C8 1.521, O10 1.412, H22 1.095, H23 1.091
O10: C9 1.412, H24 0.967

Double bond: S2=O3

SMILES: C[S@](=O)[C@H]1CC[C@H]1CCO